# Conformers (computed, isolated molecules, atoms numbered as in the SMILES, hydrogens last, ±0.1 kcal/mol)

## C=C[C@H](O/C=C/CF)P(C)C

| conformer | shape | energy above the lowest (kcal/mol) |
| --- | --- | --- |
| 1 | C1-C2-C3-O4 -145°; C2-C3-O4-C5 75°; C3-O4-C5-C6 -1°; C5-C6-C7-F8 -111°; C2-C3-P9-C10 -59° | 0.00 |
| 2 | C1-C2-C3-O4 3°; C2-C3-O4-C5 133°; C3-O4-C5-C6 4°; C5-C6-C7-F8 -111°; C2-C3-P9-C10 71° | 0.04 |
| 3 | C1-C2-C3-O4 -130°; C2-C3-O4-C5 68°; C3-O4-C5-C6 172°; C5-C6-C7-F8 112°; C2-C3-P9-C10 -173° | 0.42 |
| 4 | C1-C2-C3-O4 -129°; C2-C3-O4-C5 69°; C3-O4-C5-C6 175°; C5-C6-C7-F8 -113°; C2-C3-P9-C10 171° | 0.47 |
| 5 | C1-C2-C3-O4 10°; C2-C3-O4-C5 154°; C3-O4-C5-C6 3°; C5-C6-C7-F8 -113°; C2-C3-P9-C10 53° | 1.12 |

## C=C[C@H](O/C=C/CF)c1ccc(OC)cc1

| conformer | shape | energy above the lowest (kcal/mol) |
| --- | --- | --- |
| 1 | C1-C2-C3-O4 -123°; C2-C3-O4-C5 165°; C3-O4-C5-C6 5°; C5-C6-C7-F8 112°; C2-C3-C9-C10 -93° | 0.00 |
| 2 | C1-C2-C3-O4 1°; C2-C3-O4-C5 165°; C3-O4-C5-C6 1°; C5-C6-C7-F8 -112°; C2-C3-C9-C10 71° | 0.12 |
| 3 | C1-C2-C3-O4 5°; C2-C3-O4-C5 80°; C3-O4-C5-C6 -5°; C5-C6-C7-F8 112°; C2-C3-C9-C10 55° | 0.65 |
| 4 | C1-C2-C3-O4 -131°; C2-C3-O4-C5 78°; C3-O4-C5-C6 -2°; C5-C6-C7-F8 -112°; C2-C3-C9-C10 109° | 0.86 |
| 5 | C1-C2-C3-O4 1°; C2-C3-O4-C5 173°; C3-O4-C5-C6 174°; C5-C6-C7-F8 -112°; C2-C3-C9-C10 -108° | 1.07 |